# Calculated proton affinities of CC#Cc1ccc(C#N)cc1 (gas phase, 298.15 K, machine-learned potential, ±0.5 kcal/mol)

| ion formed | atom | proton affinity (kcal/mol) |
| --- | --- | --- |
| CC#Cc1ccc(C#[NH+])cc1 | N | 197.1 |